Computed positions (pm) and forces (nN, ±0.014), a distorted molecule. Atoms in the order of the SMILES, hydrogens last

**CP(C)c1ccc[nH]1**

Energy above the relaxed shape: 121 zJ

atom x y z Fx Fy Fz
C1 -89.3 207.6 53.6 2.538 2.682 0.730
P2 63.7 138.5 -14.9 0.464 -0.780 -1.652
C3 14.1 124.2 -195.3 3.466 9.293 3.027
C4 39.0 -33.3 28.1 3.393 -1.352 1.218
C5 -58.5 -126.5 7.3 -2.227 -0.002 0.116
C6 -20.2 -249.0 66.3 0.948 1.088 -0.353
C7 106.4 -229.7 115.6 1.884 -2.758 1.377
N8 147.5 -102.6 94.1 -4.706 1.732 -2.182
H9 -90.2 313.2 19.4 -0.666 -0.883 0.314
H10 -73.2 209.3 162.4 -0.731 -0.168 -0.495
H11 -173.6 152.9 23.0 -1.942 -0.805 -0.283
H12 -76.5 86.0 -201.3 -6.504 -3.441 -0.817
H13 5.7 234.7 -232.0 0.148 -2.738 0.848
H14 86.1 82.4 -254.1 2.856 -2.378 -2.187
H15 -157.1 -109.7 -36.8 0.854 0.189 0.120
H16 -77.6 -338.3 68.5 -0.231 -0.765 0.113
H17 170.6 -306.7 162.9 -0.704 1.432 -0.551
H18 231.1 -52.4 111.7 1.161 -0.348 0.652